Computed conformers (isolated molecules, atoms numbered as in the SMILES, hydrogens last, from a machine-learned potential, ±0.4 kJ/mol):

**COC(=O)CC(=O)B(O)O**

conformer	shape	relative energy (kJ/mol)
1	C1-O2-C3-O4 0°; O2-C3-C5-C6 121°; C3-C5-C6-O7 -127°; C5-C6-B8-O9 -12°; C6-B8-O9-H16 -10°; hydrogen bond O9-H···O4 1.83 Å; hydrogen bond O10-H···O7 2.25 Å	0.0
2	C1-O2-C3-O4 0°; O2-C3-C5-C6 171°; C3-C5-C6-O7 119°; C5-C6-B8-O9 -13°; C6-B8-O9-H16 -179°	3.3
3	C1-O2-C3-O4 0°; O2-C3-C5-C6 -174°; C3-C5-C6-O7 -117°; C5-C6-B8-O9 -168°; C6-B8-O9-H16 0°	3.3
4	C1-O2-C3-O4 -1°; O2-C3-C5-C6 -80°; C3-C5-C6-O7 -118°; C5-C6-B8-O9 -7°; C6-B8-O9-H16 -8°; hydrogen bond O10-H···O7 2.24 Å	10.6
5	C1-O2-C3-O4 -1°; O2-C3-C5-C6 -41°; C3-C5-C6-O7 -116°; C5-C6-B8-O9 -136°; C6-B8-O9-H16 -176°	34.5

**C#C[C@H](Br)CCC(F)F**

conformer	shape	relative energy (kJ/mol)
1	C2-C3-C5-C6 56°; C3-C5-C6-C7 177°; C5-C6-C7-F8 179°	0.0
2	C2-C3-C5-C6 -62°; C3-C5-C6-C7 179°; C5-C6-C7-F8 180°	0.9
3	C2-C3-C5-C6 -174°; C3-C5-C6-C7 180°; C5-C6-C7-F8 -61°	0.9
4	C2-C3-C5-C6 -179°; C3-C5-C6-C7 72°; C5-C6-C7-F8 55°	2.0
5	C2-C3-C5-C6 -56°; C3-C5-C6-C7 -57°; C5-C6-C7-F8 -55°	2.5

**CCC(=N)OCc1ccc(C#N)cc1**

conformer	shape	relative energy (kJ/mol)
1	C1-C2-C3-N4 108°; C2-C3-O5-C6 174°; C3-O5-C6-C7 -81°; O5-C6-C7-C8 110°	0.0
2	C1-C2-C3-N4 -112°; C2-C3-O5-C6 180°; C3-O5-C6-C7 -80°; O5-C6-C7-C8 -66°	1.0
3	C1-C2-C3-N4 -113°; C2-C3-O5-C6 180°; C3-O5-C6-C7 -83°; O5-C6-C7-C8 -75°	1.0
4	C1-C2-C3-N4 -116°; C2-C3-O5-C6 -178°; C3-O5-C6-C7 180°; O5-C6-C7-C8 43°	2.3
5	C1-C2-C3-N4 -114°; C2-C3-O5-C6 -178°; C3-O5-C6-C7 179°; O5-C6-C7-C8 94°	2.9

**CC#Cc1ccc(-c2cccs2)[nH]1**

conformer	shape	relative energy (kJ/mol)
1	C6-C7-C8-C9 180°	0.0
2	C6-C7-C8-C9 1°	0.7